**Computed proton affinities (gas phase, 298.15 K, ±0.5 kcal/mol)**

C=CCC(=O)OO[N+](=O)[O-]:

ion formed	atom	proton affinity (kcal/mol)
C=CCC(=[OH+])OO[N+](=O)[O-]	O	184.8

CC#CCC(=O)OO[N+](=O)[O-]:

ion formed	atom	proton affinity (kcal/mol)
CC#CCC(=[OH+])OO[N+](=O)[O-]	O	187.5

CC(=O)CC(=O)OO[N+](=O)[O-]:

ion formed	atom	proton affinity (kcal/mol)
CC(=[OH+])CC(=O)OO[N+](=O)[O-]	O	195.9